**Interaction energies of CC[C@@H]1C=N1 and furan, c1ccoc1, C···C (computed, gas phase, molecules kept rigid in the shapes that they have in contact, zero with the same shapes far apart, ±0.4 kJ/mol)**

distance (Å): interaction energy (kJ/mol)
2.93: -7
3.13: -13
3.33: -15
3.53: -14
3.73: -12
4.03: -9
4.33: -7
4.83: -4
5.33: -3
6.33: -1
7.33: 0
9.33: 0